Calculated conformers (gas phase, atoms numbered as in the SMILES, hydrogens last, machine-learned potential, ±0.1 kcal/mol)

**O/C=C\C=N/C1CCC1**

conformer  shape                                                   ΔE (kcal/mol)
1          H10-O1-C2-C3 0°; C2-C3-C4-N5 179°; C4-N5-C6-C7 80°      0.00
2          H10-O1-C2-C3 -180°; C2-C3-C4-N5 180°; C4-N5-C6-C7 177°  0.60
3          H10-O1-C2-C3 0°; C2-C3-C4-N5 -53°; C4-N5-C6-C7 125°     0.70
4          H10-O1-C2-C3 1°; C2-C3-C4-N5 -178°; C4-N5-C6-C7 -86°    1.21

**O/C=C\C=N\C1CCC1**

conformer  shape                                                                                ΔE (kcal/mol)
1          H10-O1-C2-C3 0°; C2-C3-C4-N5 0°; C4-N5-C6-C7 128°; hydrogen bond O1-H···N5 1.72 Å    0.00
2          H10-O1-C2-C3 0°; C2-C3-C4-N5 -1°; C4-N5-C6-C7 -126°; hydrogen bond O1-H···N5 1.72 Å  0.75
3          H10-O1-C2-C3 0°; C2-C3-C4-N5 0°; C4-N5-C6-C7 -132°; hydrogen bond O1-H···N5 1.72 Å   0.98
4          H10-O1-C2-C3 0°; C2-C3-C4-N5 -1°; C4-N5-C6-C7 102°; hydrogen bond O1-H···N5 1.72 Å   3.35

**FC(F)(F)/C=C\CCl**

conformer  shape                                ΔE (kcal/mol)
1          F1-C2-C5-C6 178°; C5-C6-C7-Cl8 123°  0.00
2          F1-C2-C5-C6 -22°; C5-C6-C7-Cl8 121°  0.55

**C#CC[C@H]1C=C[C@@H](C(=C)C)C=C1**

conformer  shape                                ΔE (kcal/mol)
1          C2-C3-C4-C5 62°; C6-C7-C8-C9 -119°   0.00
2          C2-C3-C4-C5 -63°; C6-C7-C8-C9 -118°  0.46
3          C2-C3-C4-C5 173°; C6-C7-C8-C9 104°   1.15
4          C2-C3-C4-C5 -63°; C6-C7-C8-C9 100°   1.68

**C#CC[C@H]1C=C[C@H](C(=C)C)C=C1**

conformer  shape                                ΔE (kcal/mol)
1          C2-C3-C4-C5 62°; C6-C7-C8-C9 119°    0.00
2          C2-C3-C4-C5 -63°; C6-C7-C8-C9 118°   0.71
3          C2-C3-C4-C5 173°; C6-C7-C8-C9 -102°  1.12
4          C2-C3-C4-C5 -63°; C6-C7-C8-C9 -62°   2.87

**C#CSc1cc(S)ccc1C(=O)O[C@@H]1[C@@H](CN)CCO[C@@H]1C(F)F**

conformer  shape                                                                                                                                                                                                     ΔE (kcal/mol)
1          C2-S3-C4-C5 -3°; C5-C6-S7-H27 0°; C9-C10-C11-O12 -175°; C10-C11-O13-C14 -176°; C11-O13-C14-C15 -157°; O13 on C14 equatorial; C16 on C15 equatorial; C22 on C21 axial                                      0.00
2          C2-S3-C4-C5 131°; C5-C6-S7-H27 -174°; C9-C10-C11-O12 143°; C10-C11-O13-C14 178°; C11-O13-C14-C15 -155°; O13 on C14 equatorial; C16 on C15 equatorial; C22 on C21 axial                                    2.44
3          C2-S3-C4-C5 103°; C5-C6-S7-H27 -4°; C9-C10-C11-O12 -153°; C10-C11-O13-C14 -177°; C11-O13-C14-C15 -104°; O13 on C14 equatorial; C16 on C15 equatorial; C22 on C21 axial; hydrogen bond N17-H···O12 2.18 Å  3.67
4          C2-S3-C4-C5 81°; C5-C6-S7-H27 -176°; C9-C10-C11-O12 108°; C10-C11-O13-C14 175°; C11-O13-C14-C15 -113°; hydrogen bond N17-H···O12 2.23 Å                                                                   5.64